Tautomeric equilibria, calculated (gas phase, 298.15 K, ±3 kJ/mol):

| tautomer A | tautomer B | ΔH (A to B) (kJ/mol) | ΔG (A to B) (kJ/mol) |
| --- | --- | --- | --- |
| N#Cc1nc2ccc(Br)cc2[nH]1 | N#Cc1nc2cc(Br)ccc2[nH]1 | 0.8 | 0.8 |
| N#Cc1nc2ccc(C(=O)O)cc2[nH]1 | N#CC1=NC2=CC(C(=O)O)C=CC2=N1 | 155.4 | 153.7 |
| N#Cc1nc2ccc(C(=O)O)cc2[nH]1 | N#CC1=Nc2cc(=C(O)O)ccc2=N1 | 161.8 | 161.3 |
| N#Cc1nc2ccc(C(=O)O)cc2[nH]1 | N#Cc1nc2cc(C(=O)O)ccc2[nH]1 | -0.5 | -0.6 |
| N#Cc1nc2ccc(C(F)(F)F)cc2[nH]1 | N#Cc1nc2cc(C(F)(F)F)ccc2[nH]1 | -0.4 | -0.4 |
| N#Cc1nc2ccc(C(N)=O)cc2[nH]1 | N#Cc1nc2cc(C(N)=O)ccc2[nH]1 | 0.0 | -0.1 |
| N#Cc1nc2ccc(C(N)=O)cc2[nH]1 | N#CC1=Nc2cc(=C(N)O)ccc2=N1 | 127.3 | 127.6 |
| N#Cc1nc2ccc(C(N)=O)cc2[nH]1 | N#Cc1nc2cc(C(=N)O)ccc2[nH]1 | 49.9 | 50.9 |
| N#Cc1nc2ccc(C(N)=O)cc2[nH]1 | N#Cc1nc2ccc(C(=N)O)cc2[nH]1 | 48.4 | 49.5 |